Geometry, computed (isolated molecules, Å, at the energy minimum)

CN(/C=C/c1cccs1)CS, C8H11NS2:

Rotational constants (GHz): 1.907, 0.350, 0.328

22
C8H11NS2
H 2.1909 -1.7825 -2.5205
C 0.6989 0.3006 -0.4109
S -1.3024 2.0577 1.3095
H 0.4759 -1.3519 -2.5184
C -3.5877 0.9636 1.6336
H -4.6018 0.7794 1.9524
H -3.1905 2.8956 2.6091
C -1.5727 0.5374 0.5329
S 3.5058 -1.2870 0.5984
H 3.1800 0.8893 -0.3995
C -0.5648 -0.1381 -0.2625
H 2.6568 -0.7966 1.5092
C -2.8420 0.0876 0.7985
H -3.2195 -0.8457 0.4076
C 3.0181 -0.1284 -0.7445
H 1.1547 -2.3078 -1.1814
C -2.8784 2.0717 1.9908
N 1.6726 -0.2543 -1.2229
H 1.0283 1.1938 0.1100
H -0.8908 -1.0469 -0.7500
H 3.7160 -0.3404 -1.5517
C 1.3524 -1.4970 -1.8899

CN(/C=C\c1cccs1)CS, C8H11NS2:

Rotational constants (GHz): 1.468, 0.529, 0.486

22
C8H11NS2
H 2.1573 -0.2066 -0.5730
S -1.6526 1.6377 1.0741
H -0.8663 -2.2206 2.8943
C -0.5205 -1.2610 -0.8602
N -0.2796 -0.7264 1.5618
H -0.2961 -0.7319 3.6454
C 1.9397 1.2052 -2.2689
C 0.9661 1.5137 -3.1751
H -1.0021 -1.9945 -1.4936
H 2.9169 1.6625 -2.2687
H 0.6070 0.9515 0.6858
H -1.9131 -0.7843 2.9151
C 1.5253 0.2090 -1.3439
C -0.8810 -1.1366 2.8219
H 1.0099 2.2239 -3.9830
H 0.2190 1.0838 2.4025
C -0.1228 0.6983 1.4449
H -1.2211 -2.3651 0.7402
S -0.4548 0.5989 -2.9035
C 0.2387 -0.2236 -1.5507
C -0.6849 -1.4664 0.4635
H -1.6850 1.3325 -0.2289

CN(/C=C\c1cccs1)CS(C)(=O)=O, C9H13NO2S2:

Rotational constants (GHz): 1.239, 0.296, 0.277

27
C9H13NO2S2
C 1.9003 0.2875 -0.4997
C 1.8539 0.3874 0.8704
C -0.1115 -1.9382 0.2869
C -2.2885 -0.7866 0.2308
S 3.4456 0.2984 1.5339
C 3.2205 0.1326 -1.0009
O -1.2862 -0.3112 -2.1547
N -0.9823 -0.8877 0.7766
S -2.3676 0.1395 -1.3225
H -1.0404 1.8535 -0.3779
O -3.7217 0.0704 -1.7911
H -0.6959 -2.8558 0.2165
H -2.8011 2.1612 -0.1841
H 0.3219 -1.7250 -0.6894
H -1.3242 0.5417 2.2292
H -2.6913 -1.7645 -0.0385
H 0.6911 -2.0827 1.0054
C -0.5395 0.1292 1.6019
H -2.9762 -0.2905 0.9183
H 3.4591 0.0426 -2.0492
C 4.1612 0.1243 -0.0111
H 5.2291 0.0292 -0.1082
H 0.8573 1.3001 2.5699
C -2.0190 1.8064 -0.8496
C 0.7086 0.6207 1.7409
H -2.0248 2.3751 -1.7769
H 1.0216 0.3424 -1.1269

CN(/C=C/c1cccs1)C[SiH3], C8H13NSSi:

Rotational constants (GHz): 1.840, 0.352, 0.327

24
C8H13NSSi
H 2.3519 4.1784 2.2958
H -2.9564 -0.6300 0.6374
C -0.4137 -2.4786 -0.5658
C 2.3347 3.2368 1.7748
H -3.0197 -2.2351 -0.0468
C 1.6344 1.0649 0.7802
H -2.2659 0.8426 -1.8993
H 4.3401 3.0349 1.0148
H -0.0891 -2.1355 -1.5561
C 0.9252 -0.1133 0.3207
H -1.0761 -3.3317 -0.6925
S 0.8915 2.3064 1.7272
C -0.3936 -0.3216 0.5114
H 0.4660 -2.8021 -0.0111
H 3.6002 0.7370 -0.0377
H -4.3388 -0.3879 -2.0063
H 1.5289 -0.8438 -0.2008
H -0.9939 0.4386 1.0005
C 3.3478 2.6206 1.1025
N -1.1030 -1.4548 0.1837
C -2.5183 -1.2689 -0.1333
Si -2.8768 -0.4981 -1.8274
H -2.3240 -1.3379 -2.9085
C 2.9488 1.3790 0.5363